Calculated bonds broken and formed (gas phase, 298.15 K, bond dissociation enthalpies in kcal/mol, ±0.5 kcal/mol)

CP(C)CCO + chloromethane (CCl) → methane (C) + CP(CCl)CCO; broken H-C in CP(C)CCO 97.3, C-Cl in chloromethane (CCl) 83.6; formed H-C in methane (C) 104.7, C-Cl in CP(CCl)CCO 79.4; ΔH 180.9 - 184.1 = -3.2 kcal/mol

CS(=O)C(O)CC(F)(F)F + hydrogen ([H][H]) → hydrogen fluoride (F) + CS(=O)C(O)CC(F)F; broken F-C in CS(=O)C(O)CC(F)(F)F 127.0, H-H in hydrogen ([H][H]) 104.1; formed F-H in hydrogen fluoride (F) 136.3, C-H in CS(=O)C(O)CC(F)F 102.9; ΔH 231.1 - 239.2 = -8.1 kcal/mol